Heats of reaction, computed (isolated molecules, 298.15 K, ±0.7 kcal/mol)

| reaction | reaction enthalpy (kcal/mol) | Gibbs energy of reaction (kcal/mol) |
| --- | --- | --- |
| CCC1C=CCC(Cl)C=C1 -> CCC1C=CC=CC=C1 + hydrogen chloride, Cl | 3.4 | -7.2 |
| CCC1C=CC=CCC1Br -> CCC1C=CC=CC=C1 + hydrogen bromide, Br | 10.4 | -0.3 |
| C=CCSC + Cc1ccc([N+](=O)[O-])cc1 -> CSCC=Cc1ccc([N+](=O)[O-])cc1 + methane, C | -6.9 | -3.7 |
| CSCC(O)Cc1ccc([N+](=O)[O-])cc1 -> CSCC=Cc1ccc([N+](=O)[O-])cc1 + water, O | 9.3 | -2.7 |